Bonds broken and formed (computed, gas phase, 298.15 K, bond dissociation enthalpies in kJ/mol, from a machine-learned potential, ±2 kJ/mol)

O=C(O)CCc1ccc(Cl)cc1 + water (O) → O=C(O)CC(O)c1ccc(Cl)cc1 + hydrogen ([H][H])
Broken: C-H in O=C(O)CCc1ccc(Cl)cc1 369.5, O-H in water (O) 496.4
Formed: C-O in O=C(O)CC(O)c1ccc(Cl)cc1 357.3, H-H in hydrogen ([H][H]) 435.4
ΔH = 865.9 - 792.7 = 73.2 kJ/mol

SN1CCN(c2ccccc2)CC1 + water (O) → ON1CCN(S)CC1 + benzene (c1ccccc1)
Broken: N-C in SN1CCN(c2ccccc2)CC1 401.8, O-H in water (O) 496.4
Formed: N-O in ON1CCN(S)CC1 265.7, C-H in benzene (c1ccccc1) 471.0
ΔH = 898.2 - 736.7 = 161.5 kJ/mol

NCC(COc1ccccc1)C1CC1 + water (O) → hydroxycyclopropane (OC1CC1) + NCCCOc1ccccc1
Broken: C-C in NCC(COc1ccccc1)C1CC1 415.6, O-H in water (O) 496.4
Formed: C-O in hydroxycyclopropane (OC1CC1) 429.6, C-H in NCCCOc1ccccc1 420.4
ΔH = 912.0 - 850.0 = 62.0 kJ/mol